Electron affinities of radicals, computed (gas phase, 298.15 K, machine-learned potential, ±0.5 kcal/mol)

radical                 anion                    electron affinity (kcal/mol)
CN(C)C1CCCC(N(C)C)[N]1  CN(C)C1CCCC(N(C)C)[N-]1  29.4